**Bond dissociation enthalpies of CC(C)(C)CC=C=O, calculated (gas phase, 298.15 K, machine-learned potential, ±0.5 kcal/mol)**

bond,radicals formed,bond dissociation enthalpy (kcal/mol)
C-C,C[C](C)C + [CH2]C=C=O,76.1
C-C,[CH3] + C[C](C)CC=C=O,87.8
C-H,CC(C)(C)[CH]C=C=O + [H],90.6
C-C,[CH2]C(C)(C)C + [CH]=C=O,93.1
C-H,CC(C)(C)C[C]=C=O + [H],100.1
C-H,[CH2]C(C)(C)CC=C=O + [H],102.3